## Reaction energies (computed, gas phase, 298.15 K, machine-learned potential, ±0.02 eV)

reaction                                            type                                           reaction enthalpy (eV)
C=CCNC=CN + bromine (BrBr) = C=CCNC(Br)C(N)Br       addition of bromine to the C=C bond            -1.451
C=CCNC=CN + hydrogen bromide (Br) = C=CCNC(Br)CN    addition of hydrogen bromide to the C=C bond   -0.826
C=CCNC=CN + methane (C) = propene (C=CC) + CNC=CN   exchange of groups with methane                0.179
C=CCNC=CN + hydrogen bromide (Br) = NC=CNCCCBr      addition of hydrogen bromide to the C=C bond   -0.792
C=CCNC=CN + hydrogen chloride (Cl) = CC(Cl)CNC=CN   addition of hydrogen chloride to the C=C bond  -0.805
C=CCNC=CN + methane (C) = ethylene (C=C) + CCNC=CN  exchange of groups with methane                0.310
C=CCNC=CN + water (O) = C=CCNC(O)CN                 addition of water to the C=C bond              -0.423
C=CCNC=CN + water (O) = NC=CNCCCO                   addition of water to the C=C bond              -0.480